Conformers, calculated (isolated molecules, atoms numbered as in the SMILES, hydrogens last, ±0.1 kcal/mol):

COC(=O)c1cccc(OCC(C)C)c1

conformer: shape | ΔE (kcal/mol)
1: C1-O2-C3-O4 0°; O2-C3-C5-C6 0°; C8-C9-O10-C11 179°; C9-O10-C11-C12 -179°; O10-C11-C12-C13 61° | 0.00
2: C1-O2-C3-O4 0°; O2-C3-C5-C6 0°; C8-C9-O10-C11 180°; C9-O10-C11-C12 -179°; O10-C11-C12-C13 -63° | 0.33
3: C1-O2-C3-O4 0°; O2-C3-C5-C6 180°; C8-C9-O10-C11 180°; C9-O10-C11-C12 -179°; O10-C11-C12-C13 62° | 0.34
4: C1-O2-C3-O4 0°; O2-C3-C5-C6 180°; C8-C9-O10-C11 0°; C9-O10-C11-C12 -179°; O10-C11-C12-C13 62° | 0.65
5: C1-O2-C3-O4 0°; O2-C3-C5-C6 0°; C8-C9-O10-C11 1°; C9-O10-C11-C12 179°; O10-C11-C12-C13 -62° | 0.71

COC(=O)c1cccc(OCC2CC2)c1

1: C1-O2-C3-O4 0°; O2-C3-C5-C6 0°; C8-C9-O10-C11 178°; C9-O10-C11-C12 -178°; O10-C11-C12-C13 -151° | 0.00
2: C1-O2-C3-O4 0°; O2-C3-C5-C6 179°; C8-C9-O10-C11 179°; C9-O10-C11-C12 -179°; O10-C11-C12-C13 -152° | 0.36
3: C1-O2-C3-O4 0°; O2-C3-C5-C6 -1°; C8-C9-O10-C11 179°; C9-O10-C11-C12 -180°; O10-C11-C12-C13 36° | 0.64
4: C1-O2-C3-O4 0°; O2-C3-C5-C6 3°; C8-C9-O10-C11 179°; C9-O10-C11-C12 -77°; O10-C11-C12-C13 -78° | 0.69
5: C1-O2-C3-O4 0°; O2-C3-C5-C6 -179°; C8-C9-O10-C11 -2°; C9-O10-C11-C12 -178°; O10-C11-C12-C13 -151° | 0.71

COC(=O)c1cccc(OCCN)c1

1: C1-O2-C3-O4 0°; O2-C3-C5-C6 0°; C8-C9-O10-C11 1°; C9-O10-C11-C12 -179°; O10-C11-C12-N13 65° | 0.00
2: C1-O2-C3-O4 0°; O2-C3-C5-C6 0°; C8-C9-O10-C11 -180°; C9-O10-C11-C12 180°; O10-C11-C12-N13 -180° | 0.55
3: C1-O2-C3-O4 0°; O2-C3-C5-C6 -2°; C8-C9-O10-C11 -178°; C9-O10-C11-C12 80°; O10-C11-C12-N13 62° | 0.63
4: C1-O2-C3-O4 0°; O2-C3-C5-C6 -1°; C8-C9-O10-C11 180°; C9-O10-C11-C12 179°; O10-C11-C12-N13 -179° | 0.72
5: C1-O2-C3-O4 0°; O2-C3-C5-C6 0°; C8-C9-O10-C11 179°; C9-O10-C11-C12 -80°; O10-C11-C12-N13 -58° | 0.82

COC(=O)c1cccc(OCSC)c1

1: C1-O2-C3-O4 1°; O2-C3-C5-C6 -1°; C8-C9-O10-C11 178°; C9-O10-C11-S12 -74°; O10-C11-S12-C13 -66° | 0.00
2: C1-O2-C3-O4 0°; O2-C3-C5-C6 179°; C8-C9-O10-C11 178°; C9-O10-C11-S12 -74°; O10-C11-S12-C13 -65° | 0.10
3: C1-O2-C3-O4 0°; O2-C3-C5-C6 -1°; C8-C9-O10-C11 -1°; C9-O10-C11-S12 75°; O10-C11-S12-C13 65° | 0.39
4: C1-O2-C3-O4 0°; O2-C3-C5-C6 -179°; C8-C9-O10-C11 1°; C9-O10-C11-S12 -76°; O10-C11-S12-C13 -66° | 0.39
5: C1-O2-C3-O4 1°; O2-C3-C5-C6 0°; C8-C9-O10-C11 -176°; C9-O10-C11-S12 178°; O10-C11-S12-C13 -68° | 0.90

COC(=O)c1cccc(OC[N+](=O)[O-])c1

1: C1-O2-C3-O4 -1°; O2-C3-C5-C6 1°; C8-C9-O10-C11 173°; C9-O10-C11-N12 79°; O10-C11-N12-O13 5° | 0.00
2: C1-O2-C3-O4 -1°; O2-C3-C5-C6 -180°; C8-C9-O10-C11 -172°; C9-O10-C11-N12 -77°; O10-C11-N12-O13 172° | 0.01
3: C1-O2-C3-O4 0°; O2-C3-C5-C6 178°; C8-C9-O10-C11 10°; C9-O10-C11-N12 -79°; O10-C11-N12-O13 174° | 0.41
4: C1-O2-C3-O4 0°; O2-C3-C5-C6 0°; C8-C9-O10-C11 -10°; C9-O10-C11-N12 78°; O10-C11-N12-O13 7° | 0.44

COCOc1cccc(C(=O)OC)c1

1: C1-O2-C3-O4 65°; O2-C3-O4-C5 73°; C3-O4-C5-C6 171°; C8-C9-C10-O11 2°; C9-C10-O12-C13 -180° | 0.00
2: C1-O2-C3-O4 64°; O2-C3-O4-C5 72°; C3-O4-C5-C6 173°; C8-C9-C10-O11 -176°; C9-C10-O12-C13 -180° | 0.03
3: C1-O2-C3-O4 -64°; O2-C3-O4-C5 -73°; C3-O4-C5-C6 10°; C8-C9-C10-O11 1°; C9-C10-O12-C13 -180° | 0.10
4: C1-O2-C3-O4 64°; O2-C3-O4-C5 73°; C3-O4-C5-C6 -10°; C8-C9-C10-O11 -180°; C9-C10-O12-C13 -180° | 0.11